Computed vibrations (gas phase, harmonic)

**CC#CC(=O)/C=C\[C@@H](O)c1ccc(F)cc1, C13H11FO2**

Frequencies (harmonic, cm-1): 15, 17, 22, 56, 66, 84, 143, 151, 186, 235, 248, 296, 339, 356, 377, 398, 420, 434, 453, 527, 531, 574, 598, 603, 643, 716, 723, 775, 815, 832, 840, 855, 898, 957, 984, 991, 1005, 1034, 1038, 1050, 1058, 1098, 1121, 1175, 1220, 1228, 1241, 1248, 1262, 1320, 1327, 1341, 1417, 1425, 1443, 1450, 1486, 1489, 1555, 1644, 1649, 1662, 1694, 2292, 3006, 3054, 3130, 3136, 3162, 3170, 3190, 3210, 3215, 3225, 3733
Zero-point energy: 540 kJ/mol
Entropy at 298.15 K (vibrations below 60 cm^-1 counted as 60): 529.2 J/(mol K)
Rotational constants (GHz): 1.850, 0.175, 0.165

**CC#C[C@@H](O)/C=C/C(=O)[C@H]1CO1, C9H10O3**

Frequencies (harmonic, cm-1): 22, 25, 48, 77, 109, 116, 129, 150, 236, 252, 278, 290, 334, 368, 416, 492, 541, 571, 620, 714, 765, 849, 880, 894, 934, 977, 1010, 1022, 1057, 1058, 1064, 1098, 1160, 1170, 1181, 1208, 1252, 1259, 1301, 1332, 1362, 1401, 1419, 1421, 1491, 1493, 1527, 1687, 1751, 2316, 3052, 3058, 3113, 3127, 3129, 3174, 3175, 3200, 3213, 3822
Zero-point energy: 450 kJ/mol
Entropy at 298.15 K (vibrations below 60 cm^-1 counted as 60): 486.5 J/(mol K)
Rotational constants (GHz): 1.143, 0.548, 0.392